**Calculated isomers (isolated molecules, 298.15 K, ±0.011 eV)**

C8H13NO3:

isomer	relative enthalpy (eV)
O=C(O)[C@]12CNCC[C@@H]1CCO2	0.119
O=C(O)[C@]12CNCC[C@H]1CCO2	0.000

C15H22N4O2:

isomer	relative enthalpy (eV)
CC[C@]1(CCC(=O)Oc2ncncn2)CC[C@H]2NC[C@@H]2C1	0.402
CC[C@]1(CCC(=O)Oc2ncncn2)CC[C@@H]2NC[C@H]2C1	0.373
CC[C@]1(CCC(=O)Oc2ncncn2)CC[C@@H]2NC[C@@H]2C1	0.158
CC[C@]1(CCC(=O)Oc2ncncn2)CC[C@H]2NC[C@H]2C1	0.000